Vibrations (calculated, gas phase, harmonic):

NC[C@@H]1CCCC[C@@H]1NC(=O)[C@@H]1CCCCN1, C13H25N3O

Vibrational wavenumbers, cm⁻¹: 10, 35, 55, 65, 75, 118, 140, 170, 199, 218, 246, 262, 276, 304, 316, 338, 375, 398, 420, 450, 453, 473, 512, 527, 569, 589, 608, 670, 763, 802, 820, 823, 827, 838, 864, 866, 874, 909, 925, 938, 955, 958, 974, 990, 1016, 1052, 1056, 1073, 1082, 1094, 1096, 1112, 1125, 1136, 1144, 1169, 1176, 1180, 1215, 1236, 1239, 1251, 1270, 1282, 1290, 1293, 1314, 1326, 1337, 1355, 1360, 1366, 1369, 1374, 1382, 1384, 1388, 1389, 1392, 1403, 1417, 1446, 1476, 1490, 1492, 1492, 1493, 1497, 1501, 1506, 1510, 1519, 1552, 1664, 1734, 2999, 3005, 3017, 3021, 3022, 3025, 3029, 3029, 3031, 3033, 3041, 3050, 3065, 3075, 3075, 3078, 3082, 3083, 3091, 3092, 3112, 3463, 3510, 3593, 3604
Zero-point energy: 241.2 kcal/mol
Entropy at 298.15 K (vibrations below 60 cm^-1 counted as 60): 548.4 J/(mol K)
Rotational constants (GHz): 0.923, 0.221, 0.192

NC[C@@H]1CCCC[C@H]1NC(=O)[C@@H]1CCCCN1, C13H25N3O

Vibrational wavenumbers, cm⁻¹: 27, 38, 53, 78, 93, 117, 143, 165, 180, 197, 241, 262, 281, 295, 315, 331, 360, 381, 390, 440, 470, 484, 494, 531, 563, 606, 678, 715, 772, 776, 796, 822, 852, 862, 864, 867, 900, 915, 939, 956, 965, 974, 979, 1003, 1031, 1058, 1073, 1085, 1088, 1093, 1101, 1118, 1122, 1142, 1149, 1160, 1187, 1201, 1207, 1238, 1255, 1264, 1268, 1279, 1286, 1297, 1310, 1327, 1339, 1343, 1354, 1364, 1372, 1374, 1376, 1379, 1384, 1389, 1398, 1407, 1418, 1427, 1488, 1489, 1492, 1496, 1496, 1508, 1509, 1516, 1518, 1533, 1574, 1656, 1731, 2960, 2980, 2988, 2995, 2999, 3014, 3020, 3022, 3030, 3037, 3043, 3048, 3064, 3069, 3072, 3076, 3077, 3084, 3094, 3103, 3110, 3488, 3500, 3503, 3584
Zero-point energy: 241.3 kcal/mol
Entropy at 298.15 K (vibrations below 60 cm^-1 counted as 60): 546.8 J/(mol K)
Rotational constants (GHz): 0.935, 0.224, 0.202